Heats of reaction, computed (isolated molecules, 298.15 K, ±0.02 to 0.05 eV)

{"reaction": "OB(O)OCF + chlorine, ClCl = OB(O)OC(F)Cl + hydrogen chloride, Cl", "type": "chlorination of a saturated carbon", "reaction_enthalpy_ev": -1.269}
{"reaction": "NCC=Cc1cccc(C=O)c1 + chlorine, ClCl = NC(Cl)C=Cc1cccc(C=O)c1 + hydrogen chloride, Cl", "type": "chlorination of a saturated carbon", "reaction_enthalpy_ev": -1.517}
{"reaction": "NCC=Cc1cccc(C=O)c1 + hydroxylamine, NO = NCC=Cc1cccc(C=NO)c1 + water, O", "type": "oxime formation", "reaction_enthalpy_ev": -0.539}
{"reaction": "NCC=Cc1cccc(C=O)c1 + hydrogen cyanide, C#N = N#CC(O)c1cccc(C=CCN)c1", "type": "addition of hydrogen cyanide to the carbonyl group", "reaction_enthalpy_ev": -0.342}
{"reaction": "NCC=Cc1cccc(C=O)c1 + hydrogen bromide, Br = NCCC(Br)c1cccc(C=O)c1", "type": "addition of hydrogen bromide to the C=C bond", "reaction_enthalpy_ev": -0.663}
{"reaction": "Cc1cc(C(F)(F)F)c(F)c(C)c1Br + methane, C = Cc1cc(C)c(Br)c(C)c1F + fluoroform, FC(F)F", "type": "exchange of groups with methane", "reaction_enthalpy_ev": 0.092}
{"reaction": "Cc1cc(C(F)(F)F)c(F)c(C)c1Br + chlorine, ClCl = Cc1cc(C(F)(F)F)c(F)c(CCl)c1Br + hydrogen chloride, Cl", "type": "chlorination of a saturated carbon", "reaction_enthalpy_ev": -1.085}
{"reaction": "Cc1cc(C(F)(F)F)c(F)c(C)c1Br + chlorine, ClCl = Cc1c(F)c(C(F)(F)F)c(Cl)c(C)c1Br + hydrogen chloride, Cl", "type": "chlorination of the aromatic ring", "reaction_enthalpy_ev": -0.908}
{"reaction": "Cc1cc(C(F)(F)F)c(F)c(C)c1Br + chlorine, ClCl = Cc1c(F)c(C(F)(F)F)cc(CCl)c1Br + hydrogen chloride, Cl", "type": "chlorination of a saturated carbon", "reaction_enthalpy_ev": -1.108}
{"reaction": "CCC(C)N=[N+]=[N-] + methane, C = ethane, CC + CCCN=[N+]=[N-]", "type": "exchange of groups with methane", "reaction_enthalpy_ev": 0.274}
{"reaction": "CCC(C)N=[N+]=[N-] + chlorine, ClCl = CCC(C)(Cl)N=[N+]=[N-] + hydrogen chloride, Cl", "type": "chlorination of a saturated carbon", "reaction_enthalpy_ev": -1.404}
{"reaction": "CCC(C)N=[N+]=[N-] + hydrogen, [H][H] = CCC(C)N + nitrogen, N#N", "type": "reduction of the azide with hydrogen", "reaction_enthalpy_ev": -3.258}
{"reaction": "CCC(C)N=[N+]=[N-] + chlorine, ClCl = CCC(CCl)N=[N+]=[N-] + hydrogen chloride, Cl", "type": "chlorination of a saturated carbon", "reaction_enthalpy_ev": -1.185}
{"reaction": "CC(C)(CC#N)S(C)(=O)=O + chlorine, ClCl = CC(CCl)(CC#N)S(C)(=O)=O + hydrogen chloride, Cl", "type": "chlorination of a saturated carbon", "reaction_enthalpy_ev": -1.120}
{"reaction": "CC(C)(CC#N)S(C)(=O)=O + methane, C = hydrogen cyanide, C#N + CCC(C)(C)S(C)(=O)=O", "type": "exchange of groups with methane", "reaction_enthalpy_ev": 0.433}
{"reaction": "CC(C)(CC#N)S(C)(=O)=O + methane, C = CC(C)S(C)(=O)=O + CCC#N", "type": "exchange of groups with methane", "reaction_enthalpy_ev": 0.170}
{"reaction": "CC(C)(CC#N)S(C)(=O)=O + water, O = CC(C)(CC(N)=O)S(C)(=O)=O", "type": "addition of water to the C≡N bond", "reaction_enthalpy_ev": -0.809}
{"reaction": "CC#CCCCCC + chlorine, ClCl = CC#CCC(Cl)CCC + hydrogen chloride, Cl", "type": "chlorination of a saturated carbon", "reaction_enthalpy_ev": -1.361}
{"reaction": "CC#CCCCCC + methane, C = CC#CC + pentane, CCCCC", "type": "exchange of groups with methane", "reaction_enthalpy_ev": 0.107}
{"reaction": "CC#CCCCCC + methane, C = CC#CCC + butane, CCCC", "type": "exchange of groups with methane", "reaction_enthalpy_ev": 0.130}
{"reaction": "CC#CCCCCC + chlorine, ClCl = CCCCCC#CCCl + hydrogen chloride, Cl", "type": "chlorination of a saturated carbon", "reaction_enthalpy_ev": -1.062}
{"reaction": "CC(=O)OCN(C)C(=O)CBr + water, O = acetic acid, CC(=O)O + CN(CO)C(=O)CBr", "type": "hydrolysis of the C(=O)-O bond", "reaction_enthalpy_ev": 0.086}
{"reaction": "CC(=O)OCN(C)C(=O)CBr + chlorine, ClCl = CC(=O)OCN(CCl)C(=O)CBr + hydrogen chloride, Cl", "type": "chlorination of a saturated carbon", "reaction_enthalpy_ev": -1.227}
{"reaction": "CC(=O)OCN(C)C(=O)CBr + methane, C = bromomethane, CBr + CC(=O)OCN(C)C(C)=O", "type": "exchange of groups with methane", "reaction_enthalpy_ev": 0.055}
{"reaction": "CC(=O)OCN(C)C(=O)CBr + hydrogen chloride, Cl = CC(=O)OCN(C)C(=O)CCl + hydrogen bromide, Br", "type": "exchange of bromine for chlorine", "reaction_enthalpy_ev": 0.086}
{"reaction": "NC(=O)C(NC(=O)c1ccccc1)[N+](=O)[O-] + chlorine, ClCl = NC(=O)C(NC(=O)c1ccccc1Cl)[N+](=O)[O-] + hydrogen chloride, Cl", "type": "chlorination of the aromatic ring", "reaction_enthalpy_ev": -1.144}
{"reaction": "NC(=O)C(NC(=O)c1ccccc1)[N+](=O)[O-] + water, O = NC(=O)C(N)[N+](=O)[O-] + benzoic acid, O=C(O)c1ccccc1", "type": "hydrolysis of the C(=O)-N bond", "reaction_enthalpy_ev": 0.215}
{"reaction": "NC(=O)C(NC(=O)c1ccccc1)[N+](=O)[O-] + methane, C = toluene, Cc1ccccc1 + NC(=O)C(NC=O)[N+](=O)[O-]", "type": "exchange of groups with methane", "reaction_enthalpy_ev": 0.422}
{"reaction": "NC(=O)C(NC(=O)c1ccccc1)[N+](=O)[O-] + nitric acid, O[N+](=O)[O-] = NC(=O)C(NC(=O)c1ccc([N+](=O)[O-])cc1)[N+](=O)[O-] + water, O", "type": "nitration of the aromatic ring with nitric acid", "reaction_enthalpy_ev": -1.250}
{"reaction": "CC(=O)NCC(=O)CNC(C)=O + chlorine, ClCl = CC(=O)NCC(=O)CNC(=O)CCl + hydrogen chloride, Cl", "type": "chlorination of a saturated carbon", "reaction_enthalpy_ev": -1.110}
{"reaction": "CC(=O)NCC(=O)CNC(C)=O + methane, C = CC(=O)NCC=O + CCNC(C)=O", "type": "exchange of groups with methane", "reaction_enthalpy_ev": 0.432}
{"reaction": "CC(=O)NCC(=O)CNC(C)=O + water, O = CC(=O)NCC(O)(O)CNC(C)=O", "type": "hydration of the carbonyl group", "reaction_enthalpy_ev": -0.619}
{"reaction": "CC(=O)NCC(=O)CNC(C)=O + hydrogen, [H][H] = CC(=O)NCC(O)CNC(C)=O", "type": "hydrogenation of the C=O bond", "reaction_enthalpy_ev": -0.839}
{"reaction": "CC(=O)COCF + chlorine, ClCl = CC(=O)COC(F)Cl + hydrogen chloride, Cl", "type": "chlorination of a saturated carbon", "reaction_enthalpy_ev": -1.355}
{"reaction": "CC(=O)COCF + methanol, CO = COC(C)(O)COCF", "type": "addition of methanol to the carbonyl group", "reaction_enthalpy_ev": -0.421}
{"reaction": "CC(=O)COCF + methane, C = acetone, CC(C)=O + COCF", "type": "exchange of groups with methane", "reaction_enthalpy_ev": 0.104}
{"reaction": "CC(=O)COCF + hydroxylamine, NO = CC(COCF)=NO + water, O", "type": "oxime formation", "reaction_enthalpy_ev": -0.508}
{"reaction": "COP(=O)(OC)c1ccc(-c2ccccc2)cc1 + water, O = methanol, CO + COP(=O)(O)c1ccc(-c2ccccc2)cc1", "type": "hydrolysis of the phosphate", "reaction_enthalpy_ev": 0.142}
{"reaction": "COP(=O)(OC)c1ccc(-c2ccccc2)cc1 + nitric acid, O[N+](=O)[O-] = COP(=O)(OC)c1ccc(-c2ccccc2[N+](=O)[O-])cc1 + water, O", "type": "nitration of the aromatic ring with nitric acid", "reaction_enthalpy_ev": -1.129}
{"reaction": "COP(=O)(OC)c1ccc(-c2ccccc2)cc1 + chlorine, ClCl = COP(=O)(OCCl)c1ccc(-c2ccccc2)cc1 + hydrogen chloride, Cl", "type": "chlorination of a saturated carbon", "reaction_enthalpy_ev": -1.260}
{"reaction": "COP(=O)(OC)c1ccc(-c2ccccc2)cc1 + nitric acid, O[N+](=O)[O-] = COP(=O)(OC)c1ccc(-c2ccccc2)c([N+](=O)[O-])c1 + water, O", "type": "nitration of the aromatic ring with nitric acid", "reaction_enthalpy_ev": -1.095}
{"reaction": "C#Cc1cc2ccc(C(C)C)cc2o1 + nitric acid, O[N+](=O)[O-] = C#Cc1cc2c([N+](=O)[O-])cc(C(C)C)cc2o1 + water, O", "type": "nitration of the aromatic ring with nitric acid", "reaction_enthalpy_ev": -1.329}
{"reaction": "C#Cc1cc2ccc(C(C)C)cc2o1 + methane, C = C#Cc1cc2ccc(C)cc2o1 + propane, CCC", "type": "exchange of groups with methane", "reaction_enthalpy_ev": 0.169}
{"reaction": "C#Cc1cc2ccc(C(C)C)cc2o1 + nitric acid, O[N+](=O)[O-] = C#Cc1cc2ccc(C(C)C)c([N+](=O)[O-])c2o1 + water, O", "type": "nitration of the aromatic ring with nitric acid", "reaction_enthalpy_ev": -0.992}
{"reaction": "C#Cc1cc2ccc(C(C)C)cc2o1 + chlorine, ClCl = C#Cc1cc2ccc(C(C)CCl)cc2o1 + hydrogen chloride, Cl", "type": "chlorination of a saturated carbon", "reaction_enthalpy_ev": -1.245}